# Geometry, computed (isolated molecules, Å, at the energy minimum)

## CC(=O)NC[C@H](C)OC(=O)CF, C7H12FNO3

24
C7H12FNO3
C 2.606 0.276 -2.354
C 2.345 0.036 -0.888
O 3.113 -0.604 -0.192
N 1.207 0.597 -0.396
C 0.806 0.425 0.981
C -0.284 -0.620 1.154
C 0.079 -1.979 0.612
O -1.459 -0.183 0.415
C -2.280 0.645 1.053
O -2.145 1.046 2.181
C -3.472 1.058 0.219
F -3.378 0.656 -1.089
H 3.502 0.885 -2.448
H 1.782 0.772 -2.862
H 2.804 -0.681 -2.831
H 0.570 1.036 -1.035
H 0.461 1.376 1.386
H 1.689 0.110 1.533
H -0.553 -0.668 2.208
H 0.278 -1.925 -0.456
H -0.732 -2.683 0.781
H 0.978 -2.340 1.108
H -3.550 2.143 0.255
H -4.365 0.621 0.663

Rotational constants (GHz): 1.554, 0.470, 0.421

## CC(=O)NC[C@H](C)OC(=O)Cc1ccc(Cl)cc1, C13H16ClNO3

34
C13H16ClNO3
C -0.859 -1.437 2.750
C -1.295 -1.862 1.370
O -1.777 -2.961 1.152
N -1.107 -0.941 0.388
C -1.477 -1.198 -0.985
C -0.297 -1.609 -1.857
C 0.374 -2.882 -1.410
O 0.714 -0.573 -1.780
C 0.455 0.573 -2.424
O -0.453 0.737 -3.198
C 1.407 1.654 -1.963
C 1.072 1.973 -0.526
C 1.837 1.458 0.518
C 1.468 1.663 1.842
C 0.313 2.385 2.119
Cl -0.169 2.617 3.764
C -0.464 2.911 1.096
C -0.077 2.702 -0.223
H -1.668 -1.646 3.445
H -0.004 -2.043 3.043
H -0.590 -0.385 2.810
H -0.671 -0.065 0.620
H -2.207 -2.006 -0.979
H -1.942 -0.307 -1.404
H -0.635 -1.677 -2.891
H 0.727 -2.787 -0.385
H 1.221 -3.110 -2.054
H -0.337 -3.705 -1.447
H 2.431 1.294 -2.040
H 1.273 2.518 -2.607
H 2.720 0.876 0.297
H 2.060 1.264 2.653
H -1.357 3.470 1.331
H -0.686 3.099 -1.026

Rotational constants (GHz): 0.471, 0.308, 0.213